**Computed conformers (isolated molecules, atoms numbered as in the SMILES, hydrogens last, from a machine-learned potential, ±0.4 kJ/mol)**

**OCCc1cccc(OCc2ccco2)c1**

| conformer | shape | relative energy (kJ/mol) |
| --- | --- | --- |
| 1 | H17-O1-C2-C3 63°; O1-C2-C3-C4 -65°; C2-C3-C4-C5 -89°; C7-C8-O9-C10 171°; C8-O9-C10-C11 -63° | 0.0 |
| 2 | H17-O1-C2-C3 -56°; O1-C2-C3-C4 62°; C2-C3-C4-C5 -99°; C7-C8-O9-C10 175°; C8-O9-C10-C11 -66° | 2.9 |
| 3 | H17-O1-C2-C3 -60°; O1-C2-C3-C4 61°; C2-C3-C4-C5 86°; C7-C8-O9-C10 179°; C8-O9-C10-C11 179° | 4.3 |
| 4 | H17-O1-C2-C3 -57°; O1-C2-C3-C4 63°; C2-C3-C4-C5 82°; C7-C8-O9-C10 1°; C8-O9-C10-C11 179° | 4.5 |
| 5 | H17-O1-C2-C3 58°; O1-C2-C3-C4 -63°; C2-C3-C4-C5 92°; C7-C8-O9-C10 0°; C8-O9-C10-C11 -179° | 6.9 |

**OCCc1cccc2c(OC(F)(F)F)ccnc12**

| conformer | shape | relative energy (kJ/mol) |
| --- | --- | --- |
| 1 | H19-O1-C2-C3 33°; O1-C2-C3-C4 -86°; C2-C3-C4-C5 -109°; C8-C9-O10-C11 178°; C9-O10-C11-F12 -179°; hydrogen bond O1-H···N17 1.90 Å | 0.0 |
| 2 | H19-O1-C2-C3 17°; O1-C2-C3-C4 -77°; C2-C3-C4-C5 -103°; C8-C9-O10-C11 179°; C9-O10-C11-F12 -179°; hydrogen bond O1-H···N17 1.91 Å | 0.1 |
| 3 | H19-O1-C2-C3 -62°; O1-C2-C3-C4 62°; C2-C3-C4-C5 -98°; C8-C9-O10-C11 -179°; C9-O10-C11-F12 179° | 3.2 |
| 4 | H19-O1-C2-C3 33°; O1-C2-C3-C4 -86°; C2-C3-C4-C5 -109°; C8-C9-O10-C11 112°; C9-O10-C11-F12 -172°; hydrogen bond O1-H···N17 1.90 Å | 3.9 |
| 5 | H19-O1-C2-C3 172°; O1-C2-C3-C4 -66°; C2-C3-C4-C5 97°; C8-C9-O10-C11 178°; C9-O10-C11-F12 -60° | 7.0 |

**OCCc1cccc2c1CCCCC2**

| conformer | shape | relative energy (kJ/mol) |
| --- | --- | --- |
| 1 | H15-O1-C2-C3 -54°; O1-C2-C3-C4 60°; C2-C3-C4-C5 -99° | 0.0 |
| 2 | H15-O1-C2-C3 -55°; O1-C2-C3-C4 62°; C2-C3-C4-C5 -95° | 0.7 |
| 3 | H15-O1-C2-C3 -177°; O1-C2-C3-C4 -180°; C2-C3-C4-C5 -100° | 4.8 |
| 4 | H15-O1-C2-C3 -63°; O1-C2-C3-C4 -178°; C2-C3-C4-C5 -100° | 4.8 |
| 5 | H15-O1-C2-C3 -63°; O1-C2-C3-C4 -178°; C2-C3-C4-C5 -96° | 5.2 |

**OCCc1cccc2c1OCC2**

| conformer | shape | relative energy (kJ/mol) |
| --- | --- | --- |
| 1 | H13-O1-C2-C3 58°; O1-C2-C3-C4 -63°; C2-C3-C4-C5 97° | 0.0 |
| 2 | H13-O1-C2-C3 66°; O1-C2-C3-C4 180°; C2-C3-C4-C5 -101° | 4.8 |
| 3 | H13-O1-C2-C3 176°; O1-C2-C3-C4 179°; C2-C3-C4-C5 -104° | 5.9 |
| 4 | H13-O1-C2-C3 -170°; O1-C2-C3-C4 68°; C2-C3-C4-C5 -92° | 7.2 |
| 5 | H13-O1-C2-C3 -57°; O1-C2-C3-C4 -68°; C2-C3-C4-C5 13° | 11.3 |

**OCCc1cccc2cc(Br)ccc12**

| conformer | shape | relative energy (kJ/mol) |
| --- | --- | --- |
| 1 | H15-O1-C2-C3 58°; O1-C2-C3-C4 -63°; C2-C3-C4-C5 97° | 0.0 |
| 2 | H15-O1-C2-C3 -177°; O1-C2-C3-C4 -178°; C2-C3-C4-C5 -99° | 4.0 |
| 3 | H15-O1-C2-C3 67°; O1-C2-C3-C4 178°; C2-C3-C4-C5 -98° | 5.7 |
| 4 | H15-O1-C2-C3 -171°; O1-C2-C3-C4 67°; C2-C3-C4-C5 -98° | 6.3 |
| 5 | H15-O1-C2-C3 52°; O1-C2-C3-C4 -67°; C2-C3-C4-C5 -12° | 7.4 |

**OCCc1ccccc1CCCCO[C@H]1CCSC1**

| conformer | shape | relative energy (kJ/mol) |
| --- | --- | --- |
| 1 | H20-O1-C2-C3 -178°; O1-C2-C3-C4 -178°; C2-C3-C4-C5 -96°; C8-C9-C10-C11 -68°; C9-C10-C11-C12 -67° | 0.0 |
| 2 | H20-O1-C2-C3 62°; O1-C2-C3-C4 -59°; C2-C3-C4-C5 -78°; C8-C9-C10-C11 -4°; C9-C10-C11-C12 -73° | 1.0 |
| 3 | H20-O1-C2-C3 -58°; O1-C2-C3-C4 62°; C2-C3-C4-C5 -91°; C8-C9-C10-C11 -96°; C9-C10-C11-C12 64° | 1.0 |
| 4 | H20-O1-C2-C3 56°; O1-C2-C3-C4 -58°; C2-C3-C4-C5 100°; C8-C9-C10-C11 -74°; C9-C10-C11-C12 -179° | 1.7 |
| 5 | H20-O1-C2-C3 -54°; O1-C2-C3-C4 59°; C2-C3-C4-C5 -105°; C8-C9-C10-C11 -123°; C9-C10-C11-C12 43° | 6.9 |